Computed reaction enthalpies from bond strengths (gas phase, 298.15 K, bond dissociation enthalpies in kJ/mol, from a machine-learned potential, ±2 kJ/mol)

COCC(N)CS + OO (hydrogen peroxide) -> COCC(N)O + OCS
Broken: C-C in COCC(N)CS 324, O-O in OO (hydrogen peroxide) 210
Formed: C-O in COCC(N)O 397, C-O in OCS 373
ΔH = 534 - 770 = -236 kJ/mol

O=NOCC1CCC1 + Cl (hydrogen chloride) -> O=NOCC1(Cl)CCC1 + [H][H] (hydrogen)
Broken: C-H in O=NOCC1CCC1 417, Cl-H in Cl (hydrogen chloride) 431
Formed: C-Cl in O=NOCC1(Cl)CCC1 359, H-H in [H][H] (hydrogen) 435
ΔH = 848 - 794 = 54 kJ/mol

Fc1cnccn1 + Cl (hydrogen chloride) -> Clc1cnccn1 + F (hydrogen fluoride)
Broken: C-F in Fc1cnccn1 523, Cl-H in Cl (hydrogen chloride) 431
Formed: C-Cl in Clc1cnccn1 386, F-H in F (hydrogen fluoride) 570
ΔH = 954 - 956 = -2 kJ/mol